Bond dissociation enthalpies of CCCC(=O)N(C)CCC (computed, isolated molecules, 298.15 K, machine-learned potential, ±0.5 kcal/mol)

bond: radicals formed, bond dissociation enthalpy (kcal/mol)
C-C: [CH2]N(C)C(=O)CCC + [CH2]C, 82.4
C-C: [CH2]CC + CCCN(C)[C]=O, 85.2
C-C: [CH2]C + [CH2]C(=O)N(C)CCC, 86.0
C-N: CCC[N]C(=O)CCC + [CH3], 88.6
C-C: [CH3] + [CH2]CC(=O)N(C)CCC, 89.8
C-N: CCCC(=O)[N]C + [CH2]CC, 89.8
C-N: CCC[C]=O + CCC[N]C, 90.1
C-C: [CH2]CN(C)C(=O)CCC + [CH3], 90.4
C-H: [CH2]N(CCC)C(=O)CCC + [H], 91.5
C-H: CC[CH]N(C)C(=O)CCC + [H], 93.0
C-H: CC[CH]C(=O)N(C)CCC + [H], 94.8
C-H: C[CH]CN(C)C(=O)CCC + [H], 98.8
C-H: C[CH]CC(=O)N(C)CCC + [H], 98.9
C-H: [CH2]CCN(C)C(=O)CCC + [H], 101.3
C-H: [CH2]CCC(=O)N(C)CCC + [H], 101.5